Isomers (computed, isolated molecules, 298.15 K)

C9H16F3O3P (±3 kJ/mol):

isomer: enthalpy above the lowest of these (kJ/mol)
- COP(=O)(OC)[C@@H]1CCC[C@H](C(F)(F)F)C1: 0
- COC[P@@](C)[C@H]1CCCO[C@H]1OC(F)(F)F: 353

C5H11F2NOS (±0.8 kJ/mol):

- C[S@@](=O)C[C@@H](CN)C(F)F: 0
- C[S@@](=O)C[C@H](CN)C(F)F: 6

C15H15NO2 (±1.2 kJ/mol):

- COc1ccc(/C=C/[C@@H](O)c2ccncc2)cc1: 0
- COc1ccc(/C=C\[C@@H](O)c2ccncc2)cc1: 10

C14H18N6OS (±1.3 kJ/mol):

- C[C@@H](/N=N/c1nccs1)[C@@H]1CC[C@H](OCc2cnnnc2)C1: 0
- C[C@@H](/N=N/c1nccs1)[C@H]1CC[C@@H](OCc2cnnnc2)C1: 5
- C[C@@H](/N=N/c1nccs1)[C@@H]1CC[C@@H](OCc2cnnnc2)C1: 16
- C[C@@H](/N=N/c1nccs1)[C@H]1CC[C@H](OCc2cnnnc2)C1: 25

C14H20ClNO3S2 (±1.3 kJ/mol):

- CCO[C@@]1(Cl)CCCC[C@@H](S(=O)(=O)c2ccccn2)[C@H]1S: 0
- CCO[C@@]1(Cl)CCCC[C@H](S(=O)(=O)c2ccccn2)[C@H]1S: 2
- CCO[C@@]1(Cl)CCCC[C@H](S(=O)(=O)c2ccccn2)[C@@H]1S: 5
- CCO[C@@]1(Cl)CCCC[C@@H](S(=O)(=O)c2ccccn2)[C@@H]1S: 14

C2H5OP (±0.9 kJ/mol):

- O=CCP: 0
- C[P@@H]C=O: 1
- O/C=C\P: 28